Geometry, computed (isolated molecules, Å, at the energy minimum)

28
C11H16Si
H 1.5993 0.2383 0.3048
H 0.8127 2.6071 1.2061
H 1.6937 2.2481 3.6406
C 0.7874 0.3176 1.0443
C 1.5030 0.0311 3.2535
H -2.4656 -0.5010 -3.0838
C -0.4941 -0.2839 0.4038
H 1.7572 -0.3814 4.2177
H -1.3824 2.3886 -1.1889
H 0.7393 -2.8727 2.2871
C -0.6067 1.8642 -1.7490
H -2.3921 -1.7357 -1.8307
C 0.9343 1.6557 1.7009
C 1.4164 1.4647 2.9505
H -1.3717 0.1367 0.9100
Si -0.6814 0.0222 -1.4439
C -0.3656 -1.7441 0.8105
H 0.7139 -1.9033 -2.1476
H 0.3587 2.2712 -1.4432
C -2.3243 -0.6622 -2.0141
H -0.9639 -2.5313 0.3701
H -3.1535 -0.1818 -1.4926
C 0.7090 -0.8321 -2.3540
C 0.5329 -1.9327 1.7985
H 0.6037 -0.6993 -3.4319
H 1.6836 -0.4346 -2.0668
H -0.7435 2.0950 -2.8064
C 1.0998 -0.6444 2.1546
SMILES: C[Si](C)(C)[C@H]1C=CC2=CC=C[C@@H]21

19
C9H9Cl
H 2.9990 -0.3506 -1.1820
H -0.8588 -2.8783 0.5805
H 2.6965 -0.0094 0.5325
H -3.0238 2.0384 0.3674
H 0.5918 0.0048 -1.6731
C -0.4548 -1.9105 0.3252
C -0.9031 1.6694 0.1330
H -0.5117 2.6584 -0.0439
C -2.3242 -0.0930 0.6300
H 1.3565 -2.4654 -0.7132
C 0.6845 -1.6950 -0.3602
Cl 2.5916 1.9237 -0.7910
H -3.2598 -0.6204 0.7342
C -0.0646 0.4477 0.3516
C 2.3564 0.1783 -0.4833
C 0.9062 -0.2174 -0.6500
C -2.1944 1.3468 0.3728
C -1.0858 -0.6299 0.5864
H 0.4987 0.6023 1.2831
SMILES: ClC[C@H]1C=CC2=CC=C[C@@H]21

29
C15H11F3
H 3.7168 1.7418 0.1292
C 1.2026 -1.8854 1.3028
C -1.0088 -0.5539 -1.7507
C -0.4046 0.8111 0.1298
F -4.2832 2.2606 0.1609
C 2.3569 0.6830 -1.1730
C -2.3404 -0.1834 -1.6015
C 2.4767 -0.2087 2.2710
C 3.0482 0.9114 -0.0387
H 0.5786 -2.7554 1.1709
C -2.6986 0.6849 -0.5792
H 1.4689 -1.1463 -1.9275
F -4.7515 0.1823 0.4522
H -3.0925 -0.5634 -2.2774
C 1.9748 -1.2058 0.2153
C 1.4096 -0.5013 -1.0498
H 0.3463 1.2038 0.8019
H -2.0151 1.8596 1.0810
H 1.2447 -1.6817 3.4581
C -4.1386 1.0437 -0.3758
H 2.7374 -1.9145 -0.1320
C 2.6809 -0.0951 0.9399
C -1.7312 1.1812 0.2897
H 2.4060 1.2869 -2.0682
C -0.0285 -0.0656 -0.8903
C 1.5711 -1.3429 2.4861
F -4.8276 1.0294 -1.5228
H -0.7292 -1.2312 -2.5470
H 2.8302 0.4548 3.0451
SMILES: FC(F)(F)c1ccc([C@H]2C=CC3=CC=C[C@H]32)cc1

29
C15H11F3
C 1.0934 -1.9760 3.4610
F 2.1651 3.3518 -3.3342
F 0.2750 4.3750 -3.2725
C 0.3410 -1.3280 1.3757
C -0.0587 -0.0113 -1.5547
H -0.2419 -3.7989 3.6208
C 0.3677 2.2274 -2.3150
H -2.6208 -1.3851 -0.3021
H 1.8809 -0.1466 2.5959
H 0.6109 0.4786 -3.5345
C 0.8368 3.1663 -3.3846
C -0.3886 1.8437 -0.0681
C -0.8267 -0.4825 0.7947
C -1.5373 -2.7482 0.9829
H -0.0916 -1.0761 -1.7477
C -0.4242 0.4700 -0.2962
C 1.1958 -0.9789 2.5524
C 0.1039 -2.9691 3.0243
C 0.0059 2.7234 -1.0690
H 0.0236 3.7876 -0.8845
C -1.7964 -1.5761 0.3710
C -0.3608 -2.5806 1.8169
H -0.6770 2.2298 0.9008
C 0.3366 0.8580 -2.5610
F 0.5587 2.7090 -4.6105
H -2.1401 -3.6404 0.9104
H -1.2821 0.0869 1.6097
H 1.0020 -1.5695 0.5331
H 1.6488 -2.0401 4.3849
SMILES: FC(F)(F)c1ccc([C@H]2C=CC3=CC=C[C@@H]32)cc1

19
C9H8F2
C -0.2962 1.0401 1.5123
H 1.1267 1.0930 -1.1183
H -1.8402 0.4593 -1.3706
H 0.6959 -2.8543 -0.6622
C -0.8497 0.1709 -1.0177
H 1.2118 0.9859 3.0643
C 0.1181 1.2191 -1.5131
C 0.7250 0.5118 2.2251
C -0.7550 0.0154 0.5195
H 1.9499 -1.3816 2.0134
H -0.7938 1.9760 1.7089
F -0.3219 2.4594 -1.1707
C 0.2587 -1.0845 0.6712
C 1.0974 -0.8034 1.6923
C -0.4248 -1.2061 -1.4957
F 0.1827 1.1912 -2.8724
H -0.5849 -1.5419 -2.5091
C 0.2281 -1.8901 -0.5352
H -1.7276 -0.3605 0.8582
SMILES: FC(F)[C@H]1C=CC2=CC=C[C@H]21

19
C9H9F
H 0.0096 0.6193 3.3671
C 0.5610 0.7218 0.0536
H 0.5645 -2.3898 -1.5095
F 1.9489 -1.9847 -0.1158
C -1.5386 0.6149 -1.0821
C 0.7095 -1.7031 -0.6758
H -2.5616 0.8291 -1.3514
C -0.6320 0.0048 -1.8714
C 1.0249 0.4901 1.4588
C -0.9265 0.8757 0.2079
H -2.2535 0.9153 1.9370
H 0.9747 1.6822 -0.2781
C -1.2607 0.8676 1.5168
C -0.0311 0.6520 2.2884
H -0.8079 -0.3220 -2.8867
H 1.5471 -0.0805 -1.7614
C 0.6711 -0.2602 -1.1372
H -0.0512 -1.8829 0.0849
H 2.0520 0.3503 1.7550
SMILES: FC[C@H]1C=CC2=CC=C[C@H]21